## Bonds broken and formed, calculated (isolated molecules, 298.15 K, bond dissociation enthalpies in kJ/mol, from a machine-learned potential, ±2 kJ/mol)

CN(C)C1CC(=O)N(C(N)=O)C1 + ammonia (N) → NC(=O)N1CC(N)CC1=O + dimethylamine (CNC); broken C-N in CN(C)C1CC(=O)N(C(N)=O)C1 328.6, N-H in ammonia (N) 448.6; formed C-N in NC(=O)N1CC(N)CC1=O 356.5, N-H in dimethylamine (CNC) 392.6; ΔH 777.2 - 749.1 = 28.1 kJ/mol

CCCOC(=O)C(N)OC + bromine (BrBr) → COC(N)C(=O)OCBr + bromoethane (CCBr); broken C-C in CCCOC(=O)C(N)OC 375.3, Br-Br in bromine (BrBr) 192.5; formed C-Br in COC(N)C(=O)OCBr 286.3, C-Br in bromoethane (CCBr) 296.5; ΔH 567.8 - 582.8 = -15.0 kJ/mol

O=C(CF)CCO + chloromethane (CCl) → ethanol (CCO) + O=C(CF)CCl; broken C-C in O=C(CF)CCO 343.8, C-Cl in chloromethane (CCl) 349.7; formed C-C in ethanol (CCO) 363.9, C-Cl in O=C(CF)CCl 308.2; ΔH 693.5 - 672.1 = 21.4 kJ/mol